Binding of pairs of molecules (computed, gas phase, best geometry found, against the relaxed molecules far apart, from a machine-learned potential, ±0.1 kcal/mol):

pair,energy gained on contact (kcal/mol),closest contact
hydrogen chloride (Cl) with butane (CCCC),1.5,H···H 2.22 Å